# Isomers (calculated, gas phase, 298.15 K)

## C10H7ClF2 (±0.6 kcal/mol)

isomer: relative enthalpy (kcal/mol)
FC(F)[C@@H]1C=C1c1ccc(Cl)cc1: 0.0
FC(F)C1=C[C@@H]1c1ccc(Cl)cc1: 8.4

## C17H11N (±0.8 kcal/mol)

N#Cc1cccc2ccc(-c3ccccc3)cc12: 0.0
N#Cc1ccc2cccc(-c3ccccc3)c2c1: 1.9
1-(4-cyanophenyl)naphthalene, N#Cc1ccc(-c2cccc3ccccc23)cc1: 2.7
C#Cc1ccc2ccc(-c3ccccc3)nc2c1: 36.5
C#Cc1ccc2ccc(-c3ccccc3)cc2n1: 39.1
C#Cc1cccc(/C=C/c2ccc(C#N)cc2)c1: 56.7

## C9H8N2O5 (±0.3 kcal/mol)

O=C(O)C/C(=N\O)c1ccc([N+](=O)[O-])cc1: 0.0
O=C(O)C/C(=N/O)c1ccc([N+](=O)[O-])cc1: 2.0

## C6H11BO4 (±0.5 kcal/mol)

CC(=O)C/C=C\OCB(O)O: 0.0
C=CO[C@@H](/C=C/B(O)O)CO: 17.7
C=CO[C@@H](/C=C\B(O)O)OC: 21.3

## C6H9NO (±0.18 kcal/mol)

CC#C/C=N\COC: 0.0
CC#C/C=N/COC: 0.0

## C16H15ClO (±0.8 kcal/mol)

CC(=O)Cc1cccc(Cc2ccc(Cl)cc2)c1: 0.0
Cc1ccc(/C=C(\O)Cc2ccc(Cl)cc2)cc1: 7.5
COc1ccc(C/C=C/c2ccc(Cl)cc2)cc1: 23.4

## C16H17FN4O (±0.9 kcal/mol)

CC(=O)Nc1ccccc1N(C)[C@@H]1Cc2ncncc2[C@H]1F: 0.0
CC(=O)/C(=C/[C@@]1(F)CCCNC1)c1ccnc2ccnnc12: 38.7
OCc1cccc(C#Cc2nncn2CN2CCC[C@@H]2F)c1: 57.1

## C14H19NO2 (±0.3 kcal/mol)

c1ccc(CO[C@@H]2C[C@@H]3CCO[C@@H]3CN2)cc1: 0.0
c1ccc(CO[C@@H]2C[C@H]3CCO[C@H]3CN2)cc1: 0.2
c1ccc(CO[C@@H]2C[C@H]3CCO[C@@H]3CN2)cc1: 1.3
c1ccc(CO[C@@H]2C[C@@H]3CCO[C@H]3CN2)cc1: 2.3